**Bond lengths and angles, calculated (gas phase, atoms numbered as in the SMILES, hydrogens last)**

N#Cc1ccc([N+](=O)[O-])cc1

bond: length (Å)
N1#C2: 1.158
C2-C3: 1.435
C3:C4: 1.396
C4:C5: 1.386
C5:C6: 1.386
C6-N7: 1.472
N7=O8: 1.221
N7-O9: 1.221
C6:C10: 1.386
C10:C11: 1.386
C11:C3: 1.396

angle: value (degrees)
N1-C2-C3: 179.8
C2-C3-C4: 119.6
C2-C3-C11: 119.6
C4-C3-C11: 120.8
C3-C4-C5: 119.7
C4-C5-C6: 118.5
C5-C6-N7: 118.6
C5-C6-C10: 122.8
N7-C6-C10: 118.6
C6-N7-O8: 117.4
C6-N7-O9: 117.4
O8-N7-O9: 125.2
C6-C10-C11: 118.5
C10-C11-C3: 119.7

NC(=O)c1ccc(-c2ccco2)cc1

bond: length (Å)
N1-C2: 1.367
C2=O3: 1.217
C2-C4: 1.494
C4:C5: 1.394
C5:C6: 1.388
C6:C7: 1.397
C7-C8: 1.454
C8:C9: 1.363
C9:C10: 1.428
C10:C11: 1.355
C11:O12: 1.358
C7:C13: 1.400
C13:C14: 1.383
C14:C4: 1.395
O12:C8: 1.364

angle: value (degrees)
N1-C2-O3: 121.9
N1-C2-C4: 116.1
O3-C2-C4: 122.0
C2-C4-C5: 123.1
C2-C4-C14: 117.7
C5-C4-C14: 119.2
C4-C5-C6: 120.6
C5-C6-C7: 120.3
C6-C7-C8: 120.8
C6-C7-C13: 118.9
C8-C7-C13: 120.2
C7-C8-C9: 133.2
C7-C8-O12: 117.1
C9-C8-O12: 109.7

NC(=O)c1ccc(B(O)O)cc1

bond: length (Å)
N1-C2: 1.365
C2=O3: 1.216
C2-C4: 1.497
C4:C5: 1.395
C5:C6: 1.389
C6:C7: 1.399
C7-B8: 1.566
B8-O9: 1.360
B8-O10: 1.365
C7:C11: 1.400
C11:C12: 1.387
C12:C4: 1.393

angle: value (degrees)
N1-C2-O3: 122.1
N1-C2-C4: 116.0
O3-C2-C4: 121.8
C2-C4-C5: 123.1
C2-C4-C12: 117.5
C5-C4-C12: 119.5
C4-C5-C6: 120.1
C5-C6-C7: 121.2
C6-C7-B8: 119.6
C6-C7-C11: 117.7
B8-C7-C11: 122.7
C7-B8-O9: 118.0
C7-B8-O10: 124.2
O9-B8-O10: 117.8

NC(=O)c1ccc(C(F)(F)F)cc1

bond: length (Å)
N1-C2: 1.364
C2=O3: 1.215
C2-C4: 1.499
C4:C5: 1.394
C5:C6: 1.389
C6:C7: 1.390
C7-C8: 1.501
C8-F9: 1.337
C8-F10: 1.336
C8-F11: 1.340
C7:C12: 1.391
C12:C13: 1.387
C13:C4: 1.393

angle: value (degrees)
N1-C2-O3: 122.3
N1-C2-C4: 116.1
O3-C2-C4: 121.6
C2-C4-C5: 122.9
C2-C4-C13: 117.3
C5-C4-C13: 119.7
C4-C5-C6: 120.2
C5-C6-C7: 119.5
C6-C7-C8: 119.6
C6-C7-C12: 120.6
C8-C7-C12: 119.8
C7-C8-F9: 111.9
C7-C8-F10: 111.9
C7-C8-F11: 111.5

NC(=O)c1ccc([C@H]2CO2)cc1

bond: length (Å)
N1-C2: 1.366
C2=O3: 1.216
C2-C4: 1.495
C4:C5: 1.395
C5:C6: 1.388
C6:C7: 1.393
C7-C8: 1.483
C8-C9: 1.467
C9-O10: 1.427
C7:C11: 1.394
C11:C12: 1.387
C12:C4: 1.393
O10-C8: 1.427

angle: value (degrees)
N1-C2-O3: 121.9
N1-C2-C4: 116.1
O3-C2-C4: 121.9
C2-C4-C5: 123.1
C2-C4-C12: 117.5
C5-C4-C12: 119.4
C4-C5-C6: 120.4
C5-C6-C7: 120.1
C6-C7-C8: 120.8
C6-C7-C11: 119.4
C8-C7-C11: 119.8
C7-C8-C9: 121.2
C7-C8-O10: 116.9
C9-C8-O10: 59.1

NC(=O)c1ccc(Cl)cc1

bond: length (Å)
N1-C2: 1.366
C2=O3: 1.216
C2-C4: 1.496
C4:C5: 1.394
C5:C6: 1.387
C6:C7: 1.390
C7-Cl8: 1.729
C7:C9: 1.388
C9:C10: 1.390
C10:C4: 1.394

angle: value (degrees)
N1-C2-O3: 122.1
N1-C2-C4: 116.1
O3-C2-C4: 121.8
C2-C4-C5: 117.5
C2-C4-C10: 123.1
C5-C4-C10: 119.5
C4-C5-C6: 120.6
C5-C6-C7: 119.1
C6-C7-Cl8: 119.4
C6-C7-C9: 121.3
Cl8-C7-C9: 119.3
C7-C9-C10: 119.0
C9-C10-C4: 120.5